A molecule relaxed and distorted: calculated positions (Å); atoms in the order of the SMILES, hydrogens last

## O=C(CO)OCC(F)F

2.862 eV higher:
atom x y z
O1 -0.795 1.215 -0.253
C2 -0.509 0.603 0.606
C3 -1.140 0.415 1.898
O4 -2.451 1.132 1.828
O5 0.711 -0.171 0.542
C6 1.426 -0.163 -0.656
C7 0.987 -1.121 -1.740
F8 1.481 -1.230 -2.913
F9 0.754 -2.369 -1.453
H10 -1.362 -0.598 1.990
H11 -0.559 0.772 2.667
H12 -2.460 1.616 0.994
H13 1.447 0.858 -1.031
H14 2.312 -0.758 -0.297
H15 -0.215 -0.768 -1.904

Relaxed:
atom x y z
O1 -0.769 1.211 -0.417
C2 -0.440 0.541 0.529
C3 -1.196 0.512 1.830
O4 -2.338 1.316 1.760
O5 0.635 -0.256 0.555
C6 1.438 -0.244 -0.626
C7 0.816 -1.078 -1.721
F8 1.670 -1.067 -2.775
F9 0.689 -2.360 -1.307
H10 -1.463 -0.524 2.048
H11 -0.522 0.852 2.619
H12 -2.330 1.733 0.890
H13 1.575 0.773 -0.984
H14 2.388 -0.687 -0.347
H15 -0.156 -0.723 -2.053